A relaxed molecule, computed positions (pm). Atoms in the order of the SMILES, hydrogens last

atom x y z
C1 -182.2 140.0 162.5
P2 -138.3 141.9 -16.0
C3 -300.8 191.5 -85.1
C4 -147.3 -39.1 -50.9
C5 -24.1 -115.2 -2.6
C6 104.1 -79.7 -75.7
Br7 92.5 -142.6 -262.4
C8 225.9 -137.3 -11.7
C9 293.8 -53.8 93.9
C10 359.4 -76.1 -39.5
H11 -199.2 242.0 196.5
H12 -99.7 99.1 221.0
H13 -271.9 80.8 181.4
H14 -297.4 185.8 -193.9
H15 -381.4 127.5 -48.8
H16 -322.2 294.5 -57.4
H17 -237.5 -79.8 -4.3
H18 -158.0 -51.7 -158.9
H19 -40.5 -222.7 -10.8
H20 -6.5 -94.0 103.4
H21 114.3 28.2 -86.2
H22 223.0 -244.2 4.7
H23 252.6 44.1 113.5
H24 334.3 -104.3 180.2
H25 445.2 -141.4 -43.7
H26 361.7 6.7 -108.9

SMILES: CP(C)CC[C@H](Br)C1CC1